Reaction enthalpies from bond strengths (computed, gas phase, 298.15 K, bond dissociation enthalpies in kcal/mol, machine-learned potential, ±0.5 kcal/mol):

CC#CC1=NNCC1 + OO -> OC1=NNCC1 + CC#CO: ΔH -46.6 kcal/mol
  broken: C-C in CC#CC1=NNCC1 139.3, O-O in OO 50.1
  formed: C-O in OC1=NNCC1 115.5, C-O in CC#CO 120.5